Computed effects of one substituent (gas phase, 298.15 K, ±0.6 kcal/mol)

Bond dissociation enthalpy:

substituent	molecule	product	bond dissociation enthalpy (kcal/mol)
vinyl	C=CCNS(=O)(=O)c1cccc(N(C)C)c1	C=C[CH]NS(=O)(=O)c1cccc(N(C)C)c1 + [H]	80.8
ethynyl	C#CCNS(=O)(=O)c1cccc(N(C)C)c1	C#C[CH]NS(=O)(=O)c1cccc(N(C)C)c1 + [H]	83.7
methoxycarbonyl	COC(=O)CNS(=O)(=O)c1cccc(N(C)C)c1	COC(=O)[CH]NS(=O)(=O)c1cccc(N(C)C)c1 + [H]	86.4
nitro	CN(C)c1cccc(S(=O)(=O)NC[N+](=O)[O-])c1	CN(C)c1cccc(S(=O)(=O)N[CH][N+](=O)[O-])c1 + [H]	90.5
carbamoyl	CN(C)c1cccc(S(=O)(=O)NCC(N)=O)c1	CN(C)c1cccc(S(=O)(=O)N[CH]C(N)=O)c1 + [H]	91.3
amino	CN(C)c1cccc(S(=O)(=O)NCN)c1	CN(C)c1cccc(S(=O)(=O)N[CH]N)c1 + [H]	92.4
aminomethyl	CN(C)c1cccc(S(=O)(=O)NCCN)c1	CN(C)c1cccc(S(=O)(=O)N[CH]CN)c1 + [H]	94.1
cyclopropyl	CN(C)c1cccc(S(=O)(=O)NCC2CC2)c1	CN(C)c1cccc(S(=O)(=O)N[CH]C2CC2)c1 + [H]	94.2
trifluoromethyl	CN(C)c1cccc(S(=O)(=O)NCC(F)(F)F)c1	CN(C)c1cccc(S(=O)(=O)N[CH]C(F)(F)F)c1 + [H]	95.1
chloro	CN(C)c1cccc(S(=O)(=O)NCCl)c1	CN(C)c1cccc(S(=O)(=O)N[CH]Cl)c1 + [H]	95.6
fluoro	CN(C)c1cccc(S(=O)(=O)NCF)c1	CN(C)c1cccc(S(=O)(=O)N[CH]F)c1 + [H]	99.8
acetoxy	CC(=O)OCNS(=O)(=O)c1cccc(N(C)C)c1	CC(=O)O[CH]NS(=O)(=O)c1cccc(N(C)C)c1 + [H]	100.8

substituent	molecule	product	bond dissociation enthalpy (kcal/mol)
tert-butyl	CC(C)(C)CC(N)(O)c1ccc(C#N)cc1	CC(C)(C)CC(N)([O])c1ccc(C#N)cc1 + [H]	103.4
cyclopropyl	N#Cc1ccc(C(N)(O)CC2CC2)cc1	N#Cc1ccc(C(N)([O])CC2CC2)cc1 + [H]	105.2
H	CC(N)(O)c1ccc(C#N)cc1	CC(N)([O])c1ccc(C#N)cc1 + [H]	105.6
methylthio	CSCC(N)(O)c1ccc(C#N)cc1	CSCC(N)([O])c1ccc(C#N)cc1 + [H]	105.9
vinyl	C=CCC(N)(O)c1ccc(C#N)cc1	C=CCC(N)([O])c1ccc(C#N)cc1 + [H]	106.8
dimethylphosphino	CP(C)CC(N)(O)c1ccc(C#N)cc1	CP(C)CC(N)([O])c1ccc(C#N)cc1 + [H]	107.0
methoxymethyl	COCCC(N)(O)c1ccc(C#N)cc1	COCCC(N)([O])c1ccc(C#N)cc1 + [H]	109.0
carbamoyl	N#Cc1ccc(C(N)(O)CC(N)=O)cc1	N#Cc1ccc(C(N)([O])CC(N)=O)cc1 + [H]	109.7

Proton affinity:

substituent	molecule	product	proton affinity (kcal/mol)
fluoro	COCC(O)CF	COCC([OH2+])CF	194.1
chloro	COCC(O)CCl	COCC([OH2+])CCl	195.1
nitro	COCC(O)C[N+](=O)[O-]	COCC([OH2+])C[N+](=O)[O-]	196.1
H	COCC(C)O	COCC(C)[OH2+]	197.8
ethyl	CCCC(O)COC	CCCC([OH2+])COC	199.0
mercapto	COCC(O)CS	COCC([OH2+])CS	200.1
cyclopropyl	COCC(O)CC1CC1	COCC([OH2+])CC1CC1	203.7
phenyl	COCC(O)Cc1ccccc1	COCC([OH2+])Cc1ccccc1	204.5
methylsulfonyl	COCC(O)CS(C)(=O)=O	COCC([OH2+])CS(C)(=O)=O	204.9
2-furyl	COCC(O)Cc1ccco1	COCC([OH2+])Cc1ccco1	206.3